Reaction enthalpies from bond strengths (computed, isolated molecules, 298.15 K, bond dissociation enthalpies in kJ/mol, machine-learned potential, ±3 kJ/mol):

CC(C)(C)CC(=O)C(=O)Cc1ccc(Cl)cc1 + ClCl -> CC(C)(CCl)CC(=O)C(=O)Cc1ccc(Cl)cc1 + Cl
Broken: C-H in CC(C)(C)CC(=O)C(=O)Cc1ccc(Cl)cc1 425.6, Cl-Cl in ClCl 242.0
Formed: C-Cl in CC(C)(CCl)CC(=O)C(=O)Cc1ccc(Cl)cc1 353.0, H-Cl in Cl 431.1
ΔH = 667.6 - 784.1 = -116.5 kJ/mol

CCC(=O)C(=O)CCC(=O)O + C -> CC(=O)C(=O)CCC(=O)O + CC
Broken: C-C in CCC(=O)C(=O)CCC(=O)O 361.5, C-H in C 438.0
Formed: C-C in CC(=O)C(=O)CCC(=O)O 364.4, C-H in CC 422.8
ΔH = 799.5 - 787.2 = 12.3 kJ/mol